Geometry of C#C[C@H]1N[C@@H]1CC, C6H9N, computed (isolated molecules, Å, at the energy minimum):

Rotational constants (GHz): 9.011, 1.272, 1.230

16
C#C[C@H]1N[C@@H]1CC C6H9N
C -0.582 -0.641 2.380
H 0.598 1.631 -2.076
H 0.634 0.403 -3.344
C 0.812 0.584 -2.285
C 0.166 -0.044 0.043
C -0.917 -0.239 1.039
H 0.154 -1.365 -1.623
H -0.037 -1.227 4.502
N -0.540 1.121 0.588
H -1.886 -0.559 0.682
H 1.871 0.409 -2.089
C -0.057 -0.314 -1.416
H -1.111 -0.143 -1.639
H 0.016 1.553 1.316
C -0.290 -0.951 3.509
H 1.170 -0.219 0.412